# Conformers, calculated (isolated molecules, atoms numbered as in the SMILES, hydrogens last, ±0.1 kcal/mol)

## CP(C)c1nsc([C@H](O)/C=N/O)n1

conformer	shape	ΔE (kcal/mol)
1	C1-P2-C4-N5 -123°; S6-C7-C8-O9 6°; C7-C8-O9-H21 -123°; C7-C8-C10-N11 124°; C10-N11-O12-H23 180°; hydrogen bond O9-H···N11 2.04 Å	0.00
2	C1-P2-C4-N5 125°; S6-C7-C8-O9 3°; C7-C8-O9-H21 -122°; C7-C8-C10-N11 123°; C10-N11-O12-H23 180°; hydrogen bond O9-H···N11 2.04 Å	0.04
3	C1-P2-C4-N5 24°; S6-C7-C8-O9 167°; C7-C8-O9-H21 13°; C7-C8-C10-N11 -107°; C10-N11-O12-H23 178°; hydrogen bond O9-H···N13 2.09 Å	1.32
4	C1-P2-C4-N5 -123°; S6-C7-C8-O9 167°; C7-C8-O9-H21 17°; C7-C8-C10-N11 -108°; C10-N11-O12-H23 178°; hydrogen bond O9-H···N13 2.10 Å	1.34

## CC(=O)C[C@H]1C[C@H]1c1ccc(C(F)(F)F)cc1

conformer	shape	ΔE (kcal/mol)
1	C1-C2-C4-C5 166°; C2-C4-C5-C6 -153°; C6-C7-C8-C9 154°; C10-C11-C12-F13 149°	0.00
2	C1-C2-C4-C5 167°; C2-C4-C5-C6 -153°; C6-C7-C8-C9 -26°; C10-C11-C12-F13 -35°	0.01
3	C1-C2-C4-C5 164°; C2-C4-C5-C6 -151°; C6-C7-C8-C9 -23°; C10-C11-C12-F13 -92°	0.04
4	C1-C2-C4-C5 -174°; C2-C4-C5-C6 88°; C6-C7-C8-C9 152°; C10-C11-C12-F13 -89°	1.78